Vibrations, computed (isolated molecules, harmonic)

CCO[C@H]1NC[C@@H](OC(F)(F)F)[C@H]2CC[C@@H](N(C)C)C[C@]12C, C15H27F3N2O2

Frequencies (harmonic, cm-1): 31, 38, 44, 55, 64, 66, 84, 105, 136, 160, 173, 188, 208, 216, 231, 245, 258, 277, 287, 305, 326, 331, 363, 372, 395, 402, 434, 444, 448, 460, 487, 500, 520, 561, 591, 593, 625, 646, 676, 688, 738, 761, 799, 822, 831, 870, 877, 903, 910, 915, 939, 951, 965, 990, 1000, 1021, 1038, 1049, 1067, 1074, 1086, 1103, 1114, 1125, 1137, 1148, 1156, 1164, 1167, 1176, 1192, 1193, 1198, 1204, 1220, 1241, 1265, 1267, 1281, 1300, 1301, 1309, 1318, 1329, 1344, 1356, 1362, 1375, 1381, 1387, 1388, 1392, 1396, 1407, 1412, 1422, 1433, 1440, 1443, 1473, 1476, 1483, 1488, 1492, 1492, 1497, 1499, 1509, 1510, 1514, 1518, 1523, 1535, 1538, 2880, 2929, 2933, 2936, 2959, 2995, 3008, 3030, 3031, 3040, 3047, 3060, 3066, 3070, 3089, 3092, 3095, 3109, 3112, 3112, 3128, 3132, 3134, 3138, 3149, 3158, 3518
Zero-point energy: 1118.4 kJ/mol
Entropy at 298.15 K (vibrations below 60 cm^-1 counted as 60): 645.5 J/(mol K)
Rotational constants (GHz): 0.307, 0.225, 0.151

CCO[C@H]1NC[C@H]([Si](C)(C)C)[C@H]1OC(F)(F)F, C10H20F3NO2Si

Frequencies (harmonic, cm-1): 20, 38, 40, 52, 56, 72, 96, 121, 137, 146, 155, 160, 173, 175, 193, 209, 213, 229, 243, 270, 303, 348, 367, 416, 440, 457, 518, 562, 626, 638, 663, 676, 679, 682, 703, 704, 754, 766, 807, 809, 824, 863, 865, 881, 898, 921, 955, 958, 1015, 1046, 1051, 1106, 1134, 1136, 1148, 1169, 1184, 1187, 1211, 1230, 1267, 1285, 1290, 1291, 1294, 1298, 1310, 1324, 1343, 1378, 1388, 1408, 1424, 1440, 1458, 1460, 1461, 1461, 1470, 1472, 1478, 1492, 1509, 1532, 1535, 3002, 3025, 3026, 3029, 3030, 3043, 3049, 3049, 3066, 3068, 3083, 3107, 3108, 3108, 3109, 3110, 3122, 3129, 3135, 3578
Zero-point energy: 792.8 kJ/mol
Entropy at 298.15 K (vibrations below 60 cm^-1 counted as 60): 624.9 J/(mol K)
Rotational constants (GHz): 0.503, 0.331, 0.245

CCO[C@H]1NC[C@@H]([Si](C)(C)C)[C@H]1OC(F)(F)F, C10H20F3NO2Si

Frequencies (harmonic, cm-1): 27, 37, 46, 51, 56, 85, 116, 129, 143, 148, 155, 161, 176, 180, 204, 212, 219, 230, 258, 269, 302, 346, 405, 430, 452, 479, 521, 553, 629, 637, 654, 682, 683, 694, 701, 707, 764, 776, 803, 823, 836, 862, 866, 880, 898, 932, 938, 980, 994, 1025, 1058, 1096, 1126, 1131, 1146, 1171, 1185, 1187, 1207, 1239, 1260, 1272, 1288, 1289, 1296, 1309, 1315, 1323, 1332, 1375, 1390, 1407, 1424, 1440, 1454, 1458, 1461, 1462, 1467, 1472, 1477, 1492, 1509, 1528, 1532, 2998, 3001, 3024, 3029, 3031, 3040, 3048, 3048, 3066, 3101, 3104, 3106, 3108, 3110, 3112, 3126, 3128, 3130, 3133, 3549
Zero-point energy: 793.9 kJ/mol
Entropy at 298.15 K (vibrations below 60 cm^-1 counted as 60): 617.1 J/(mol K)
Rotational constants (GHz): 0.458, 0.379, 0.292

CCO[C@H]1NC[C@]2(C(=O)O)NCSC[C@H]2[C@H]1OC(F)(F)F, C11H17F3N2O4S

Frequencies (harmonic, cm-1): 27, 31, 37, 60, 69, 81, 102, 113, 133, 153, 203, 219, 232, 237, 257, 279, 282, 324, 333, 353, 369, 416, 424, 430, 452, 461, 489, 532, 572, 596, 607, 618, 639, 655, 689, 707, 714, 754, 771, 780, 791, 809, 852, 859, 887, 903, 945, 951, 983, 1013, 1045, 1055, 1092, 1103, 1121, 1131, 1144, 1152, 1156, 1161, 1183, 1208, 1221, 1226, 1234, 1253, 1261, 1272, 1286, 1301, 1316, 1323, 1335, 1340, 1362, 1370, 1383, 1390, 1405, 1411, 1417, 1421, 1471, 1478, 1488, 1491, 1498, 1506, 1515, 1523, 1810, 2967, 3010, 3018, 3043, 3061, 3064, 3093, 3096, 3107, 3122, 3130, 3135, 3137, 3162, 3503, 3523, 3756
Zero-point energy: 789.4 kJ/mol
Entropy at 298.15 K (vibrations below 60 cm^-1 counted as 60): 607.3 J/(mol K)
Rotational constants (GHz): 0.403, 0.225, 0.198

CCO[C@H]1NC[C@]2(C(=O)O)NCSC[C@@H]2[C@@H]1OC(F)(F)F, C11H17F3N2O4S

Frequencies (harmonic, cm-1): 28, 36, 42, 53, 55, 62, 99, 105, 153, 163, 182, 194, 226, 237, 255, 270, 301, 313, 325, 348, 373, 400, 424, 441, 462, 484, 504, 529, 549, 582, 598, 624, 630, 657, 665, 690, 707, 739, 765, 802, 809, 815, 854, 872, 892, 902, 935, 953, 972, 1022, 1053, 1075, 1088, 1100, 1116, 1123, 1148, 1155, 1170, 1177, 1182, 1186, 1206, 1214, 1222, 1255, 1270, 1286, 1299, 1309, 1314, 1319, 1334, 1336, 1362, 1378, 1388, 1391, 1400, 1414, 1421, 1443, 1473, 1482, 1492, 1496, 1503, 1504, 1525, 1527, 1812, 2998, 3043, 3050, 3054, 3063, 3065, 3074, 3078, 3104, 3121, 3126, 3130, 3135, 3136, 3522, 3525, 3764
Zero-point energy: 789.7 kJ/mol
Entropy at 298.15 K (vibrations below 60 cm^-1 counted as 60): 612.6 J/(mol K)
Rotational constants (GHz): 0.349, 0.225, 0.202

CCO[C@H]1NC[C@H]2C[C@H]2[C@H]1C(=O)CC1CC1, C13H21NO2

Frequencies (harmonic, cm-1): 20, 45, 48, 70, 84, 93, 114, 140, 195, 215, 250, 268, 277, 308, 343, 358, 376, 386, 400, 469, 549, 557, 620, 697, 763, 768, 779, 792, 820, 822, 835, 858, 861, 893, 905, 920, 935, 968, 995, 1011, 1031, 1040, 1051, 1070, 1074, 1079, 1088, 1096, 1123, 1133, 1134, 1155, 1158, 1167, 1178, 1184, 1193, 1200, 1229, 1237, 1262, 1274, 1299, 1317, 1330, 1342, 1368, 1377, 1383, 1404, 1408, 1421, 1432, 1438, 1458, 1476, 1493, 1494, 1505, 1508, 1510, 1521, 1539, 1760, 2966, 2995, 3013, 3029, 3047, 3052, 3061, 3079, 3084, 3127, 3132, 3140, 3145, 3146, 3159, 3171, 3183, 3226, 3239, 3240, 3490
Zero-point energy: 858.2 kJ/mol
Entropy at 298.15 K (vibrations below 60 cm^-1 counted as 60): 537.2 J/(mol K)
Rotational constants (GHz): 0.641, 0.397, 0.270